# Calculated conformers (gas phase, atoms numbered as in the SMILES, hydrogens last, ±0.004 eV)

## CC(C)C[C@](N)(C#N)[N+](=O)[O-]

conformer	shape	ΔE (eV)
1	C1-C2-C4-C5 173°; C2-C4-C5-N6 -167°; C4-C5-N6-H21 -176°; C4-C5-N9-O10 -77°	0.000
2	C1-C2-C4-C5 175°; C2-C4-C5-N6 -48°; C4-C5-N6-H21 57°; C4-C5-N9-O10 49°	0.008
3	C1-C2-C4-C5 163°; C2-C4-C5-N6 70°; C4-C5-N6-H21 56°; C4-C5-N9-O10 -103°	0.017
4	C1-C2-C4-C5 64°; C2-C4-C5-N6 169°; C4-C5-N6-H21 57°; C4-C5-N9-O10 -57°	0.037

## CCOc1nc(C(=O)OCCN)n[nH]1

conformer	shape	ΔE (eV)
1	C1-C2-O3-C4 -80°; C2-O3-C4-N5 -2°; N5-C6-C7-O8 178°; C6-C7-O9-C10 179°; C7-O9-C10-C11 -178°	0.000
2	C1-C2-O3-C4 180°; C2-O3-C4-N5 1°; N5-C6-C7-O8 -1°; C6-C7-O9-C10 178°; C7-O9-C10-C11 -84°	0.006
3	C1-C2-O3-C4 180°; C2-O3-C4-N5 1°; N5-C6-C7-O8 -180°; C6-C7-O9-C10 178°; C7-O9-C10-C11 -85°	0.016
4	C1-C2-O3-C4 -179°; C2-O3-C4-N5 0°; N5-C6-C7-O8 -1°; C6-C7-O9-C10 -180°; C7-O9-C10-C11 83°	0.035
5	C1-C2-O3-C4 -80°; C2-O3-C4-N5 -3°; N5-C6-C7-O8 1°; C6-C7-O9-C10 180°; C7-O9-C10-C11 84°	0.035

## C#C[C@H]1[C@H]2CCCS[C@H](C(=O)c3ncc[nH]3)[C@H]2N[C@@H]1F

conformer	shape	ΔE (eV)
1	S8-C9-C10-O11 -100°; C9-C10-C12-N13 8°	0.000
2	S8-C9-C10-O11 -94°; C9-C10-C12-N13 7°	0.049
3	S8-C9-C10-O11 -43°; C9-C10-C12-N13 2°	0.054

## C#C[C@H]1[C@H]2CCCS[C@@H](C(=O)c3ncc[nH]3)[C@H]2N[C@@H]1F

conformer	shape	ΔE (eV)
1	S8-C9-C10-O11 89°; C9-C10-C12-N13 -8°; hydrogen bond N18-H···O11 2.30 Å	0.000
2	S8-C9-C10-O11 83°; C9-C10-C12-N13 -8°	0.032
3	S8-C9-C10-O11 92°; C9-C10-C12-N13 -8°; hydrogen bond N18-H···O11 2.14 Å	0.048

## N#Cc1nc(Sc2ccccc2NC(=O)Nc2ccnnc2)cs1

conformer	shape	ΔE (eV)
1	N4-C5-S6-C7 -97°; C5-S6-C7-C8 -115°; C11-C12-N13-C14 18°; C12-N13-C14-O15 -17°; N13-C14-N16-C17 174°; hydrogen bond N13-H···N4 2.29 Å	0.000
2	N4-C5-S6-C7 -98°; C5-S6-C7-C8 -115°; C11-C12-N13-C14 22°; C12-N13-C14-O15 -17°; N13-C14-N16-C17 173°	0.000
3	N4-C5-S6-C7 40°; C5-S6-C7-C8 111°; C11-C12-N13-C14 28°; C12-N13-C14-O15 0°; N13-C14-N16-C17 -2°; hydrogen bond N13-H···N4 1.97 Å	0.044
4	N4-C5-S6-C7 -173°; C5-S6-C7-C8 -103°; C11-C12-N13-C14 8°; C12-N13-C14-O15 -2°; N13-C14-N16-C17 178°	0.070
5	N4-C5-S6-C7 -172°; C5-S6-C7-C8 -100°; C11-C12-N13-C14 -10°; C12-N13-C14-O15 -7°; N13-C14-N16-C17 -24°	0.093

## CNc1nnnn1C#CB(O)O

conformer	shape	ΔE (eV)
1	C1-N2-C3-N4 13°; C9-B10-O11-H17 -180°; C9-B10-O12-H18 0°	0.000
2	C1-N2-C3-N4 -146°; C9-B10-O11-H17 -1°; C9-B10-O12-H18 -180°	0.124
3	C1-N2-C3-N4 -13°; C9-B10-O11-H17 180°; C9-B10-O12-H18 -180°	0.173
4	C1-N2-C3-N4 -146°; C9-B10-O11-H17 180°; C9-B10-O12-H18 -180°	0.299